# Bond dissociation enthalpies (calculated, gas phase, 298.15 K, ±0.5 kcal/mol)

## CC(=O)c1cscc1C(C)(C)C

| bond | radicals formed | bond dissociation enthalpy (kcal/mol) |
| --- | --- | --- |
| C-C | C[C](C)c1cscc1C(C)=O + [CH3] | 77.6 |
| C-C | [CH3] + CC(C)(C)c1cscc1[C]=O | 82.0 |
| C-C | C[C]=O + CC(C)(C)c1[c]csc1 | 96.3 |
| C-H | [CH2]C(=O)c1cscc1C(C)(C)C + [H] | 96.4 |
| C-C | CC(=O)c1[c]csc1 + C[C](C)C | 98.6 |
| C-H | [CH2]C(C)(C)c1cscc1C(C)=O + [H] | 101.7 |
| C-H | CC(=O)c1[c]scc1C(C)(C)C + [H] | 116.0 |
| C-H | CC(=O)c1cs[c]c1C(C)(C)C + [H] | 116.4 |

## C=CC(Cl)OC(C)=O

| bond | radicals formed | bond dissociation enthalpy (kcal/mol) |
| --- | --- | --- |
| C-Cl | C=C[CH]OC(C)=O + [Cl] | 67.9 |
| C-O | C=C[CH]Cl + CC([O])=O | 72.6 |
| C-H | C=C[C](Cl)OC(C)=O + [H] | 86.9 |
| C-C | C=CC(Cl)O[C]=O + [CH3] | 95.6 |
| C-O | C=CC([O])Cl + C[C]=O | 98.3 |
| C-H | [CH2]C(=O)OC(Cl)C=C + [H] | 98.6 |
| C-C | [CH]=C + CC(=O)O[CH]Cl | 100.1 |
| C-H | C=[C]C(Cl)OC(C)=O + [H] | 110.0 |
| C-H | [CH]=CC(Cl)OC(C)=O + [H] | 112.0 |

## Cc1cccc(S(C)=O)c1

| bond | radicals formed | bond dissociation enthalpy (kcal/mol) |
| --- | --- | --- |
| C-S | Cc1cccc([S]=O)c1 + [CH3] | 51.1 |
| C-S | Cc1c[c]ccc1 + C[S]=O | 65.9 |
| C-H | [CH2]c1cccc(S(C)=O)c1 + [H] | 89.8 |
| C-H | [CH2]S(=O)c1cccc(C)c1 + [H] | 102.3 |
| C-C | [CH3] + CS(=O)c1c[c]ccc1 | 103.5 |
| C-H | Cc1c[c]cc(S(C)=O)c1 + [H] | 112.7 |
| C-H | Cc1[c]c(S(C)=O)ccc1 + [H] | 112.7 |
| C-H | Cc1[c]ccc(S(C)=O)c1 + [H] | 113.0 |
| C-H | Cc1cc[c]c(S(C)=O)c1 + [H] | 113.0 |

## CS(=O)(=O)CCCCCO

| bond | radicals formed | bond dissociation enthalpy (kcal/mol) |
| --- | --- | --- |
| C-S | [CH3] + O=[S](=O)CCCCCO | 71.1 |
| C-S | C[S](=O)=O + [CH2]CCCCO | 73.0 |
| C-C | [CH2]CCCS(C)(=O)=O + [CH2]O | 87.1 |
| C-C | [CH2]CS(C)(=O)=O + [CH2]CCO | 89.1 |
| C-C | [CH2]CCS(C)(=O)=O + [CH2]CO | 90.2 |
| C-C | [CH2]S(C)(=O)=O + [CH2]CCCO | 93.4 |
| C-O | [CH2]CCCCS(C)(=O)=O + [OH] | 94.8 |
| C-H | CS(=O)(=O)CCCC[CH]O + [H] | 95.4 |
| C-H | CS(=O)(=O)CC[CH]CCO + [H] | 95.8 |
| C-H | CS(=O)(=O)C[CH]CCCO + [H] | 95.9 |
| C-H | CS(=O)(=O)[CH]CCCCO + [H] | 98.8 |
| C-H | CS(=O)(=O)CCC[CH]CO + [H] | 99.8 |
| C-H | [CH2]S(=O)(=O)CCCCCO + [H] | 103.9 |
| O-H | CS(=O)(=O)CCCCC[O] + [H] | 104.9 |

## CC(=O)Nc1ccc(N(C)C)nn1

| bond | radicals formed | bond dissociation enthalpy (kcal/mol) |
| --- | --- | --- |
| C-N | C[N]c1ccc(NC(C)=O)nn1 + [CH3] | 73.0 |
| C-N | C[C]=O + CN(C)c1ccc([NH])nn1 | 83.5 |
| C-C | [CH3] + CN(C)c1ccc(N[C]=O)nn1 | 88.8 |
| C-H | [CH2]N(C)c1ccc(NC(C)=O)nn1 + [H] | 90.6 |
| C-N | CC(=O)Nc1cc[c]nn1 + C[N]C | 97.0 |
| C-H | [CH2]C(=O)Nc1ccc(N(C)C)nn1 + [H] | 97.9 |
| N-H | CC(=O)[N]c1ccc(N(C)C)nn1 + [H] | 99.8 |
| C-H | CC(=O)Nc1c[c]c(N(C)C)nn1 + [H] | 109.6 |
| C-N | CC([NH])=O + CN(C)c1cc[c]nn1 | 111.6 |
| C-H | CC(=O)Nc1[c]cc(N(C)C)nn1 + [H] | 112.7 |

## NC(=O)COc1cccc(O)c1

| bond | radicals formed | bond dissociation enthalpy (kcal/mol) |
| --- | --- | --- |
| C-O | [CH2]C(N)=O + [O]c1cccc(O)c1 | 63.1 |
| C-C | N[C]=O + [CH2]Oc1cccc(O)c1 | 85.4 |
| O-H | NC(=O)COc1cccc([O])c1 + [H] | 87.4 |
| C-H | NC(=O)[CH]Oc1cccc(O)c1 + [H] | 90.8 |
| C-O | NC(=O)C[O] + Oc1c[c]ccc1 | 101.1 |
| C-N | [NH2] + O=[C]COc1cccc(O)c1 | 101.6 |
| C-O | NC(=O)COc1c[c]ccc1 + [OH] | 111.6 |
| C-H | NC(=O)COc1c[c]cc(O)c1 + [H] | 112.8 |
| C-H | NC(=O)COc1[c]ccc(O)c1 + [H] | 114.0 |
| C-H | NC(=O)COc1[c]c(O)ccc1 + [H] | 114.1 |
| C-H | NC(=O)COc1cc[c]c(O)c1 + [H] | 114.4 |
| N-H | [NH]C(=O)COc1cccc(O)c1 + [H] | 115.9 |

## C#CC1CC(C(N)=O)OC1=O

| bond | radicals formed | bond dissociation enthalpy (kcal/mol) |
| --- | --- | --- |
| C-H | C#C[C]1CC(C(N)=O)OC1=O + [H] | 83.3 |
| C-C | C#CC1C[CH]OC1=O + N[C]=O | 86.6 |
| C-H | C#CC1C[C](C(N)=O)OC1=O + [H] | 90.9 |
| C-H | C#CC1[CH]C(C(N)=O)OC1=O + [H] | 100.8 |
| C-N | C#CC1CC([C]=O)OC1=O + [NH2] | 103.4 |
| C-C | [C]#C + NC(=O)C1C[CH]C(=O)O1 | 116.2 |
| N-H | C#CC1CC(C([NH])=O)OC1=O + [H] | 116.3 |
| C-H | [C]#CC1CC(C(N)=O)OC1=O + [H] | 134.0 |

## CP(C)C1=CC(S(C)=O)C1

| bond | radicals formed | bond dissociation enthalpy (kcal/mol) |
| --- | --- | --- |
| C-S | CP(C)C1=C[CH]C1 + C[S]=O | 45.2 |
| C-S | CP(C)C1=CC([S]=O)C1 + [CH3] | 54.5 |
| C-P | [CH3] + C[P]C1=CC(S(C)=O)C1 | 70.5 |
| C-P | C[P]C + CS(=O)C1C=[C]C1 | 88.5 |
| C-H | CP(C)C1=C[C](S(C)=O)C1 + [H] | 90.4 |
| C-H | CP(C)C1=CC(S(C)=O)[CH]1 + [H] | 92.8 |
| C-H | [CH2]P(C)C1=CC(S(C)=O)C1 + [H] | 98.6 |
| C-H | [CH2]S(=O)C1C=C(P(C)C)C1 + [H] | 100.8 |
| C-H | CP(C)C1=[C]C(S(C)=O)C1 + [H] | 112.0 |